Reaction enthalpies from bond strengths (calculated, gas phase, 298.15 K, bond dissociation enthalpies in kJ/mol, ±2 kJ/mol):

CC(=O)C=[N+](C)[O-] + OO → C[N+]([O-])=CC(=O)O + CO: ΔH -285.2 kJ/mol
  broken: C-C in CC(=O)C=[N+](C)[O-] 362.1, O-O in OO 209.5
  formed: C-O in C[N+]([O-])=CC(=O)O 472.7, C-O in CO 384.1